Conformers of CO[C@@]1(C(F)(F)F)CCN[C@@H](COc2nccn2C(C)=O)N1, computed (gas phase, atoms numbered as in the SMILES, hydrogens last, machine-learned potential, ±0.004 eV)

conformer,shape,energy above the lowest (eV)
1,C1-O2-C3-C4 165°; O2-C3-C4-F5 -64°; N10-C11-C12-O13 57°; C11-C12-O13-C14 91°; C12-O13-C14-N15 34°; O2 on C3 equatorial; C4 on C3 axial; C12 on C11 equatorial,0.000
2,C1-O2-C3-C4 85°; O2-C3-C4-F5 51°; N10-C11-C12-O13 -125°; C11-C12-O13-C14 -73°; C12-O13-C14-N15 1°; O2 on C3 equatorial; C4 on C3 axial; C12 on C11 equatorial; hydrogen bond N22-H···N15 2.12 Å,0.037
3,C1-O2-C3-C4 81°; O2-C3-C4-F5 49°; N10-C11-C12-O13 -179°; C11-C12-O13-C14 -179°; C12-O13-C14-N15 0°; O2 on C3 equatorial; C4 on C3 axial; C12 on C11 equatorial,0.040
4,C1-O2-C3-C4 81°; O2-C3-C4-F5 175°; N10-C11-C12-O13 63°; C11-C12-O13-C14 93°; C12-O13-C14-N15 4°,0.065
5,C1-O2-C3-C4 -179°; O2-C3-C4-F5 -178°; N10-C11-C12-O13 63°; C11-C12-O13-C14 93°; C12-O13-C14-N15 7°,0.134